Computed conformers (gas phase, atoms numbered as in the SMILES, hydrogens last, from a machine-learned potential, ±0.004 eV)

**CC(=O)N[C@H](O)C(=O)OCC#N**

conformer	shape	energy above the lowest (eV)
1	C1-C2-N4-C5 177°; C2-N4-C5-O6 -60°; N4-C5-O6-H18 63°; N4-C5-C7-O8 5°; C5-C7-O9-C10 -178°; hydrogen bond O6-H···O3 2.13 Å	0.000
2	C1-C2-N4-C5 -170°; C2-N4-C5-O6 79°; N4-C5-O6-H18 -116°; N4-C5-C7-O8 132°; C5-C7-O9-C10 177°; hydrogen bond O6-H···O8 2.07 Å	0.024
3	C1-C2-N4-C5 179°; C2-N4-C5-O6 -61°; N4-C5-O6-H18 64°; N4-C5-C7-O8 8°; C5-C7-O9-C10 -178°; hydrogen bond O6-H···O3 2.17 Å	0.024
4	C1-C2-N4-C5 178°; C2-N4-C5-O6 68°; N4-C5-O6-H18 -67°; N4-C5-C7-O8 -44°; C5-C7-O9-C10 -179°; hydrogen bond O6-H···O3 2.27 Å	0.047
5	C1-C2-N4-C5 176°; C2-N4-C5-O6 69°; N4-C5-O6-H18 -67°; N4-C5-C7-O8 -44°; C5-C7-O9-C10 -180°; hydrogen bond O6-H···O3 2.27 Å	0.047

**CC(=O)N[C@H](O)C(=O)OCC(C)(C)C**

conformer	shape	energy above the lowest (eV)
1	C1-C2-N4-C5 -173°; C2-N4-C5-O6 74°; N4-C5-O6-H20 -118°; N4-C5-C7-O8 135°; C5-C7-O9-C10 -173°; hydrogen bond O6-H···O8 2.05 Å	0.000
2	C1-C2-N4-C5 176°; C2-N4-C5-O6 -139°; N4-C5-O6-H20 -116°; N4-C5-C7-O8 115°; C5-C7-O9-C10 176°; hydrogen bond O6-H···O8 2.03 Å	0.019
3	C1-C2-N4-C5 178°; C2-N4-C5-O6 64°; N4-C5-O6-H20 -66°; N4-C5-C7-O8 -44°; C5-C7-O9-C10 177°; hydrogen bond O6-H···O3 2.18 Å	0.029
4	C1-C2-N4-C5 174°; C2-N4-C5-O6 -134°; N4-C5-O6-H20 -108°; N4-C5-C7-O8 105°; C5-C7-O9-C10 171°; hydrogen bond O6-H···O8 2.05 Å	0.032
5	C1-C2-N4-C5 176°; C2-N4-C5-O6 -65°; N4-C5-O6-H20 70°; N4-C5-C7-O8 -136°; C5-C7-O9-C10 178°	0.074

**CC(=O)N[C@H](O)C(=O)OCCc1ccccc1**

conformer	shape	energy above the lowest (eV)
1	C1-C2-N4-C5 179°; C2-N4-C5-O6 -60°; N4-C5-O6-H23 63°; N4-C5-C7-O8 13°; C5-C7-O9-C10 -174°; hydrogen bond O6-H···O3 2.15 Å	0.000
2	C1-C2-N4-C5 177°; C2-N4-C5-O6 -132°; N4-C5-O6-H23 -110°; N4-C5-C7-O8 108°; C5-C7-O9-C10 173°; hydrogen bond O6-H···O8 2.05 Å	0.012
3	C1-C2-N4-C5 171°; C2-N4-C5-O6 56°; N4-C5-O6-H23 -58°; N4-C5-C7-O8 -54°; C5-C7-O9-C10 175°; hydrogen bond O6-H···O3 2.01 Å	0.098
4	C1-C2-N4-C5 179°; C2-N4-C5-O6 67°; N4-C5-O6-H23 -70°; N4-C5-C7-O8 -46°; C5-C7-O9-C10 -180°; hydrogen bond O6-H···O3 2.29 Å	0.100
5	C1-C2-N4-C5 176°; C2-N4-C5-O6 -64°; N4-C5-O6-H23 69°; N4-C5-C7-O8 -144°; C5-C7-O9-C10 177°; hydrogen bond O6-H···O3 2.28 Å	0.113